**Bond dissociation enthalpy by substituent (computed, gas phase, 298.15 K, ±3 kJ/mol)**

substituent,molecule,product,bond dissociation enthalpy (kJ/mol)
amino,CC(=O)Nc1cccc(CN)c1,CC(=O)Nc1[c]c(CN)ccc1 + [H],472
ethyl,CCCc1cccc(NC(C)=O)c1,CCCc1[c]c(NC(C)=O)ccc1 + [H],473
allyl,C=CCCc1cccc(NC(C)=O)c1,C=CCCc1[c]c(NC(C)=O)ccc1 + [H],473
4-aminophenyl,CC(=O)Nc1cccc(Cc2ccc(N)cc2)c1,CC(=O)Nc1[c]c(Cc2ccc(N)cc2)ccc1 + [H],474
trifluoromethoxy,CC(=O)Nc1cccc(COC(F)(F)F)c1,CC(=O)Nc1[c]c(COC(F)(F)F)ccc1 + [H],476